**Geometry (calculated, isolated molecules, Å, at the energy minimum)**

CO[C@@H](NC(=O)c1ccccc1)c1ccc2c(c1)[C@H](SC)SCC2, C19H21NO2S2:

Rotational constants (GHz): 0.299, 0.107, 0.096

45
CO[C@@H](NC(=O)c1ccccc1)c1ccc2c(c1)[C@H](SC)SCC2 C19H21NO2S2
C 0.32 2.16 3.56
O -0.56 1.36 2.79
C -0.10 1.17 1.48
N 1.09 0.35 1.44
C 2.32 0.85 1.16
O 2.52 2.03 0.91
C 3.44 -0.15 1.17
C 3.39 -1.33 1.90
C 4.47 -2.21 1.88
C 5.60 -1.91 1.12
C 5.65 -0.73 0.40
C 4.58 0.16 0.42
C -1.20 0.53 0.67
C -2.38 0.09 1.24
C -3.35 -0.53 0.45
C -3.17 -0.68 -0.92
C -1.98 -0.21 -1.50
C -1.01 0.37 -0.71
C -1.78 -0.30 -2.98
S -2.75 0.94 -3.90
C -2.09 2.45 -3.16
S -2.20 -1.93 -3.69
C -3.50 -2.51 -2.56
C -4.17 -1.37 -1.79
H 0.49 3.13 3.09
H 1.29 1.66 3.69
H -0.15 2.29 4.53
H 0.19 2.13 1.04
H 0.96 -0.65 1.50
H 2.53 -1.56 2.52
H 4.43 -3.12 2.46
H 6.43 -2.60 1.11
H 6.53 -0.49 -0.19
H 4.61 1.09 -0.12
H -2.54 0.21 2.30
H -4.26 -0.89 0.90
H -0.09 0.72 -1.16
H -0.73 -0.15 -3.22
H -1.01 2.52 -3.31
H -2.57 3.28 -3.68
H -2.32 2.51 -2.10
H -3.07 -3.22 -1.86
H -4.23 -3.03 -3.19
H -4.62 -0.67 -2.50
H -4.97 -1.79 -1.17

C[S@@](=O)[C@@](O)(C#N)CO, C4H7NO3S:

Rotational constants (GHz): 1.650, 1.485, 1.002

16
C[S@@](=O)[C@@](O)(C#N)CO C4H7NO3S
C -1.40 -1.33 1.20
S -0.81 -0.96 -0.44
O -1.78 -0.01 -1.05
C 0.62 0.14 0.07
O 0.26 1.04 1.06
C 1.67 -0.76 0.56
N 2.46 -1.53 0.90
C 1.04 0.88 -1.21
O 0.14 1.94 -1.43
H -2.29 -1.93 1.08
H -1.61 -0.40 1.71
H -0.63 -1.91 1.72
H -0.05 1.82 0.57
H 1.08 0.18 -2.05
H 2.03 1.31 -1.06
H -0.72 1.53 -1.61

C[S@@](=O)[C@](O)(C#N)CO, C4H7NO3S:

Rotational constants (GHz): 1.670, 1.456, 1.019

16
C[S@@](=O)[C@](O)(C#N)CO C4H7NO3S
C 2.01 -0.16 0.63
S 0.52 0.66 1.22
O 0.49 1.98 0.54
C -0.78 -0.35 0.31
O -1.99 -0.04 0.90
C -0.48 -1.77 0.48
N -0.17 -2.88 0.60
C -0.79 0.07 -1.18
O -1.42 1.31 -1.29
H 2.04 -1.18 1.01
H 2.83 0.42 1.04
H 2.05 -0.13 -0.46
H -2.35 0.70 0.38
H -1.38 -0.66 -1.73
H 0.23 0.07 -1.58
H -0.82 1.95 -0.88

CC(=O)/C=C/c1cccc(N)c1, C10H11NO:

Rotational constants (GHz): 2.195, 0.419, 0.353

23
CC(=O)/C=C/c1cccc(N)c1 C10H11NO
C -0.34 1.29 3.84
C -0.09 -0.13 3.38
O 0.03 -1.03 4.19
C 0.01 -0.42 1.94
C -0.10 0.51 0.98
C -0.01 0.28 -0.47
C -0.19 1.37 -1.33
C -0.12 1.19 -2.70
C 0.14 -0.07 -3.23
C 0.33 -1.17 -2.39
N 0.65 -2.42 -2.92
C 0.26 -0.98 -1.01
H 0.48 1.94 3.52
H -0.40 1.30 4.92
H -1.26 1.68 3.41
H 0.18 -1.46 1.72
H -0.28 1.54 1.26
H -0.39 2.35 -0.91
H -0.26 2.03 -3.37
H 0.21 -0.20 -4.31
H 0.42 -3.19 -2.32
H 0.32 -2.56 -3.86
H 0.41 -1.83 -0.36

CC(=O)/C=C\c1cccc(N)c1, C10H11NO:

Rotational constants (GHz): 1.531, 0.657, 0.525

23
CC(=O)/C=C\c1cccc(N)c1 C10H11NO
C 0.96 1.72 1.71
C 0.50 2.53 0.53
O 1.24 3.34 -0.02
C -0.92 2.43 0.11
C -1.59 1.31 -0.21
C -1.02 -0.05 -0.29
C -1.78 -1.14 0.13
C -1.24 -2.42 0.07
C 0.05 -2.62 -0.41
C 0.81 -1.54 -0.86
N 2.12 -1.73 -1.30
C 0.26 -0.26 -0.80
H 0.53 0.72 1.72
H 2.05 1.66 1.72
H 0.63 2.23 2.61
H -1.43 3.38 0.03
H -2.64 1.39 -0.47
H -2.78 -0.99 0.51
H -1.82 -3.27 0.41
H 0.46 -3.62 -0.45
H 2.31 -2.64 -1.68
H 2.46 -1.00 -1.90
H 0.84 0.58 -1.17

C1C[C@@H]2SCC[C@H]2CN1, C7H13NS:

Rotational constants (GHz): 2.590, 1.134, 0.837

22
C1C[C@@H]2SCC[C@H]2CN1 C7H13NS
C 0.67 1.09 -1.91
C 1.51 0.11 -1.10
C 0.92 0.04 0.29
S 1.70 -1.14 1.44
C 0.12 -1.54 2.27
C -0.94 -0.59 1.69
C -0.54 -0.38 0.24
C -1.31 0.64 -0.57
N -0.73 0.68 -1.91
H 1.02 1.13 -2.94
H 0.80 2.10 -1.48
H 2.55 0.44 -1.08
H 1.48 -0.88 -1.57
H 0.98 1.03 0.74
H 0.24 -1.42 3.34
H -0.13 -2.58 2.06
H -1.94 -1.02 1.79
H -0.92 0.36 2.22
H -0.59 -1.34 -0.29
H -2.36 0.36 -0.66
H -1.26 1.62 -0.06
H -1.27 1.30 -2.50